# Electron affinities of radicals (calculated, isolated molecules, 298.15 K, from a machine-learned potential, ±0.5 kcal/mol)

radical          anion             electron affinity (kcal/mol)
[O]C(=O)c1ncon1  O=C([O-])c1ncon1  92.4